# Computed reaction enthalpies from bond strengths (gas phase, 298.15 K, bond dissociation enthalpies in kJ/mol, ±3 kJ/mol)

COC(=O)c1cc(C(C)(C)C)ccn1 + N -> CON + CC(C)(C)c1ccnc(C=O)c1; broken O-C in COC(=O)c1cc(C(C)(C)C)ccn1 419.9, N-H in N 448.6; formed O-N in CON 231.3, C-H in CC(C)(C)c1ccnc(C=O)c1 390.6; ΔH 868.5 - 621.9 = 246.6 kJ/mol